# Electron affinities of radicals, computed (gas phase, 298.15 K, ±2 kJ/mol)

radical: anion; electron affinity (kJ/mol)
- COCC([NH])(C#N)Cc1ccc(C)cc1: COCC([NH-])(C#N)Cc1ccc(C)cc1; 184
- CC(C)(C)[CH]C(=O)CC(=O)N=[N+]=[N-]: CC(C)(C)[CH-]C(=O)CC(=O)N=[N+]=[N-]; 225
- CC(C)(C)CC(=O)[CH]C(=O)N=[N+]=[N-]: CC(C)(C)CC(=O)[CH-]C(=O)N=[N+]=[N-]; 320
- [CH2]S(=O)C=CCBr: [CH2-]S(=O)C=CCBr; 206
- C=CCOC=CCC[O]: C=CCOC=CCC[O-]; 192
- CCSC1CCCC1[O]: CCSC1CCCC1[O-]; 213